Conformers of C=CC[C@H]1O[C@H]1CC(C)=O (calculated, isolated molecules, atoms numbered as in the SMILES, hydrogens last, ±0.1 kcal/mol):

conformer: shape, ΔE (kcal/mol)
- 1: C1-C2-C3-C4 8°; C2-C3-C4-O5 -153°; O5-C6-C7-C8 173°; C6-C7-C8-C9 -165°, 0.00
- 2: C1-C2-C3-C4 -121°; C2-C3-C4-O5 -164°; O5-C6-C7-C8 159°; C6-C7-C8-C9 178°, 0.36
- 3: C1-C2-C3-C4 -11°; C2-C3-C4-O5 77°; O5-C6-C7-C8 150°; C6-C7-C8-C9 176°, 0.97
- 4: C1-C2-C3-C4 -14°; C2-C3-C4-O5 78°; O5-C6-C7-C8 149°; C6-C7-C8-C9 -175°, 1.04
- 5: C1-C2-C3-C4 -118°; C2-C3-C4-O5 81°; O5-C6-C7-C8 153°; C6-C7-C8-C9 175°, 1.20